## (LiH)4 clusters (from a machine-learned potential, ±0.5 kcal/mol), computed

| isomer | shape | neighbours per atom | relative energy (kcal/mol) |
| --- | --- | --- | --- |
| A | round | 3.0 | 0 |
| B | flat | 2.0 | 10 |
| C | flat | 2.0 | 15 |
| D | long | 2.5 | 23 |

Isomer A (Å):
H -0.897 1.150 -0.313
Li -0.088 1.225 1.328
Li 0.269 -1.209 1.442
H 1.327 0.165 0.859
H -0.507 -1.520 -0.187
H -1.075 -0.131 2.058
Li -1.762 -0.310 0.370
Li 0.430 -0.042 -0.723

Neighbours:
H: 4 with 3 Li
Li: 4 with 3 H

Isomer B (Å):
H 0.527 -0.346 1.668
H 0.614 -0.441 -1.590
Li -0.513 3.159 -0.121
Li 0.035 1.225 2.063
Li 0.709 -0.833 0.056
H -0.325 2.672 -1.733
Li 0.160 1.098 -2.129
H -0.422 2.766 1.525

Neighbours:
H: 4 with 2 Li
Li: 4 with 2 H

Isomer C (Å):
H 1.442 0.294 0.144
H -0.654 -2.492 -0.255
H -1.368 0.132 -0.174
Li -0.294 1.492 0.038
Li 0.367 -1.068 -0.043
H 0.728 2.919 0.233
Li 2.068 1.879 0.302
Li -1.993 -1.452 -0.357

Neighbours:
H: 4 with 2 Li
Li: 4 with 2 H